Bonds broken and formed (calculated, gas phase, 298.15 K, bond dissociation enthalpies in kcal/mol, machine-learned potential, ±0.6 kcal/mol)

CC(=O)Oc1nc([N+](=O)[O-])co1 + N (ammonia) → CC(N)=O (acetamide) + O=[N+]([O-])c1coc(O)n1; broken C-O in CC(=O)Oc1nc([N+](=O)[O-])co1 65.7, N-H in N (ammonia) 107.2; formed C-N in CC(N)=O (acetamide) 98.0, O-H in O=[N+]([O-])c1coc(O)n1 82.0; ΔH 172.9 - 180.0 = -7.1 kcal/mol

O=C1C=CC(=O)C(C2CO2)=C1 + Br (hydrogen bromide) → O=C1C=CC(=O)C(Br)=C1 + C1CO1 (ethylene oxide); broken C-C in O=C1C=CC(=O)C(C2CO2)=C1 110.7, Br-H in Br (hydrogen bromide) 87.2; formed C-Br in O=C1C=CC(=O)C(Br)=C1 80.6, C-H in C1CO1 (ethylene oxide) 103.9; ΔH 197.9 - 184.5 = 13.4 kcal/mol